Acidities, calculated (isolated molecules, 298.15 K, ±0.4 kcal/mol)

**CP(C)CCCN**

ion formed     atom  deprotonation enthalpy (kcal/mol)
CP(C)CCC[NH-]  N     392.8

**CP(C)CCS(C)=O**

ion formed          atom  deprotonation enthalpy (kcal/mol)
CP(C)C[CH-]S(C)=O   C     371.6
[CH2-]S(=O)CCP(C)C  C     372.4